## Conformers of c1ccc([C@@H]2C[C@@H]3CCC[C@H]2C3)cc1, calculated (gas phase, atoms numbered as in the SMILES, hydrogens last, machine-learned potential, ±0.1 kcal/mol)

conformer: shape | energy above the lowest (kcal/mol)
1: C3-C4-C5-C6 -21°; C6 on C7 axial; C5 on C11 axial | 0.00
2: C3-C4-C5-C6 155° | 5.16
3: C3-C4-C5-C6 31° | 5.57